**Calculated isomers (isolated molecules, 298.15 K)**

**C4H7NO2S (±0.4 kcal/mol)**

| isomer | enthalpy above the lowest of these (kcal/mol) |
| --- | --- |
| NC(=O)CC(=S)CO | 0.0 |
| CN(C)C(=O)C(=O)S | 0.0 |
| NCC(=O)SCC=O | 7.8 |
| C/C=N/OC(=O)CS | 34.2 |
| COC(=O)[C@@H]1C[N@]1S | 36.2 |
| O=[N+]([O-])[C@@H]1CCSC1 | 57.9 |

**C6H6F2O2 (±0.2 kcal/mol)**

| isomer | enthalpy above the lowest of these (kcal/mol) |
| --- | --- |
| O=C/C=C/[C@@H](C=O)C(F)F | 0.0 |
| O=C/C=C\[C@@H](C=O)C(F)F | 0.5 |

**C9H15F3O2 (±0.6 kcal/mol)**

| isomer | enthalpy above the lowest of these (kcal/mol) |
| --- | --- |
| CC(C)CC(=O)O[C@@H](C)CC(F)(F)F | 0.0 |
| C[C@@H]1CC[C@@H](CCO)[C@H]1OC(F)(F)F | 16.2 |
| CCO[C@@H]1CCCC[C@H]1OC(F)(F)F | 18.3 |
| COC[C@H]1CC[C@H](OC(F)(F)F)CC1 | 21.2 |
| COC(CC1CCC1)(OC)C(F)(F)F | 55.0 |

**C10H11N5O3 (±0.8 kcal/mol)**

| isomer | enthalpy above the lowest of these (kcal/mol) |
| --- | --- |
| COc1cc(N(Cc2ncccn2)C(=O)O)[nH]n1 | 0.0 |
| Nc1n[nH]c(Oc2cnc(CCC=O)cc2O)n1 | 4.4 |
| O=C(NCc1nccc(CCO)n1)c1nnco1 | 6.9 |
| CN(C(=O)O)c1cnccc1Oc1cnnn1C | 20.2 |
| CC(=O)n1cnnc1C(=O)COc1[nH]ccc1N | 26.5 |
| CC(=O)n1ccnc1COc1cc(NO)cnn1 | 56.5 |
| COC(=O)[C@@H](CCc1ccnnn1)c1ncon1 | 59.1 |